Molecules in contact (computed, isolated molecules, best geometry found, against the relaxed molecules far apart, ±0.004 eV):

pair	energy gained on contact (eV)
CSCCCCl with FC(F)F	0.120
[SiH3][C@@H]1CCO1 with CNC(C)=O	0.291
C[C@@H](N)N(C)C with CC(N)=O	0.303
CC(=O)CCl with c1cc[nH]c1	0.307